A relaxed molecule, computed positions (Å). Atoms in no particular order

atom  x (Å)   y (Å)   z (Å)
H1    -0.533  -2.492  -1.701
H2    0.726   2.740   1.575
C3    0.269   2.117   0.811
N4    0.513   2.650   -0.493
H5    1.500   2.679   -0.705
H6    -0.801  2.062   0.989
H7    1.110   -2.190  0.005
C8    0.050   -1.996  0.173
O9    -1.015  0.032   -0.569
S10   0.929   0.433   1.161
H11   -1.725  -2.550  -0.619
H12   0.048   2.085   -1.189
H13   -0.158  -2.315  1.196
N14   -0.746  -2.766  -0.752
C15   -0.167  -0.488  0.119

Bonds of each atom but hydrogen, with their lengths:
C3: H2 1.087, N4 1.430, H6 1.086, S10 1.842
N4: C3 1.430, H5 1.010, H12 1.010
C8: H7 1.091, H13 1.092, N14 1.443, C15 1.524
O9: C15 1.209
S10: C3 1.842, C15 1.771
N14: H1 1.010, C8 1.443, H11 1.011
C15: C8 1.524, O9 1.209, S10 1.771

Double bond: O9=C15

SMILES: NCSC(=O)CN

Atoms in the order of the SMILES: N4, C3, S10, C15, O9, C8, N14